## Vibrations, computed (gas phase, harmonic)

### C[C@H](CNO)CNc1nccc2cccnc12, C12H16N4O

Vibrational wavenumbers, cm⁻¹: 24, 41, 58, 100, 122, 166, 183, 188, 209, 221, 242, 265, 293, 309, 368, 395, 428, 440, 472, 498, 530, 546, 562, 577, 601, 640, 691, 753, 776, 822, 825, 835, 840, 898, 910, 922, 960, 962, 968, 975, 1001, 1030, 1049, 1063, 1074, 1101, 1141, 1153, 1171, 1183, 1205, 1228, 1260, 1281, 1289, 1303, 1332, 1345, 1372, 1389, 1390, 1393, 1409, 1418, 1430, 1452, 1477, 1494, 1498, 1512, 1518, 1523, 1568, 1594, 1608, 1649, 1657, 2999, 3021, 3038, 3048, 3082, 3108, 3111, 3126, 3173, 3184, 3186, 3207, 3209, 3419, 3614, 3844
Zero-point energy: 173.8 kcal/mol
Entropy at 298.15 K (vibrations below 60 cm^-1 counted as 60): 518.6 J/(mol K)
Rotational constants (GHz): 0.888, 0.290, 0.243

### CC(=O)Nc1nccc(C2CC2)n1, C9H11N3O

Vibrational wavenumbers, cm⁻¹: 27, 63, 81, 104, 149, 195, 209, 211, 335, 340, 391, 407, 464, 556, 565, 587, 702, 708, 715, 746, 794, 809, 826, 842, 861, 925, 928, 996, 1006, 1031, 1032, 1057, 1065, 1089, 1119, 1128, 1139, 1205, 1211, 1230, 1255, 1288, 1330, 1412, 1423, 1441, 1459, 1460, 1481, 1492, 1507, 1530, 1619, 1638, 1761, 3069, 3146, 3152, 3155, 3177, 3178, 3190, 3220, 3244, 3256, 3601
Zero-point energy: 122.0 kcal/mol
Entropy at 298.15 K (vibrations below 60 cm^-1 counted as 60): 451.1 J/(mol K)
Rotational constants (GHz): 1.163, 0.627, 0.422

### CO[C@](O)(S)Cc1ccc(N)cc1, C9H13NO2S

Vibrational wavenumbers, cm⁻¹: 41, 57, 70, 89, 159, 202, 209, 225, 251, 283, 302, 344, 359, 390, 396, 416, 421, 428, 502, 528, 618, 624, 652, 713, 749, 795, 834, 842, 852, 886, 908, 948, 961, 976, 1035, 1042, 1095, 1114, 1145, 1186, 1196, 1200, 1221, 1234, 1260, 1305, 1316, 1349, 1359, 1378, 1471, 1473, 1478, 1496, 1523, 1558, 1631, 1657, 1675, 2709, 3044, 3069, 3121, 3128, 3156, 3166, 3172, 3182, 3198, 3569, 3672, 3741
Zero-point energy: 132.0 kcal/mol
Entropy at 298.15 K (vibrations below 60 cm^-1 counted as 60): 484.0 J/(mol K)
Rotational constants (GHz): 1.691, 0.355, 0.329

### CC(=O)NC1([C@H](C)OCc2cc(F)on2)CCCCC1, C14H21FN2O3

Vibrational wavenumbers, cm⁻¹: 10, 26, 31, 34, 64, 70, 79, 93, 110, 164, 188, 204, 238, 240, 255, 265, 300, 313, 326, 355, 382, 387, 432, 466, 474, 479, 486, 503, 536, 603, 624, 641, 670, 674, 698, 758, 783, 795, 802, 854, 867, 902, 916, 929, 941, 960, 962, 994, 998, 1032, 1036, 1045, 1046, 1057, 1074, 1078, 1103, 1109, 1132, 1153, 1173, 1177, 1189, 1205, 1253, 1256, 1292, 1294, 1311, 1322, 1345, 1358, 1361, 1373, 1383, 1389, 1395, 1403, 1406, 1415, 1422, 1477, 1484, 1490, 1492, 1492, 1497, 1499, 1500, 1503, 1510, 1518, 1552, 1554, 1683, 1750, 2971, 3006, 3008, 3019, 3025, 3035, 3050, 3054, 3054, 3057, 3074, 3078, 3086, 3102, 3130, 3133, 3144, 3153, 3156, 3304, 3631
Zero-point energy: 216.9 kcal/mol
Entropy at 298.15 K (vibrations below 60 cm^-1 counted as 60): 611.4 J/(mol K)
Rotational constants (GHz): 0.663, 0.153, 0.142

### CC(=O)N/C=C/C=C/CF, C7H10FNO

Vibrational wavenumbers, cm⁻¹: 21, 42, 59, 83, 98, 167, 188, 228, 279, 347, 382, 449, 514, 532, 546, 619, 650, 811, 871, 956, 959, 990, 1006, 1012, 1029, 1058, 1128, 1192, 1206, 1239, 1259, 1291, 1313, 1325, 1348, 1406, 1413, 1478, 1496, 1515, 1531, 1690, 1718, 1770, 3054, 3058, 3109, 3136, 3142, 3150, 3160, 3163, 3217, 3648
Zero-point energy: 101.6 kcal/mol
Entropy at 298.15 K (vibrations below 60 cm^-1 counted as 60): 448.4 J/(mol K)
Rotational constants (GHz): 6.362, 0.330, 0.320